**Isomers (calculated, gas phase, 298.15 K)**

**C13H18ClNO5 (±0.3 kcal/mol)**

{"isomer": "CCOc1onc([C@H](C)CCl)c1C(=O)[C@@H](C)C(=O)OC", "relative_enthalpy_kcal_per_mol": 0.5}
{"isomer": "CCOc1onc([C@H](C)CCl)c1C(=O)[C@H](C)C(=O)OC", "relative_enthalpy_kcal_per_mol": 0.0}

**C10H13NS (±0.2 kcal/mol)**

{"isomer": "C=C[C@H](S/C=C\\CC#N)C(=C)C", "relative_enthalpy_kcal_per_mol": 0.0}
{"isomer": "C=C[C@H](S/C=C/CC#N)C(=C)C", "relative_enthalpy_kcal_per_mol": 0.1}

**C5H5N3O2 (±0.5 kcal/mol)**

{"isomer": "NC(=O)c1cc(O)ncn1", "relative_enthalpy_kcal_per_mol": 1.2}
{"isomer": "Nc1cccnc1[N+](=O)[O-]", "relative_enthalpy_kcal_per_mol": 85.4}
{"isomer": "Nc1ccnc(C(=O)O)n1", "relative_enthalpy_kcal_per_mol": 4.8}
{"isomer": "Nc1ncc(C(=O)O)cn1", "relative_enthalpy_kcal_per_mol": 0.0}
{"isomer": "NC(=O)c1cnc(O)nc1", "relative_enthalpy_kcal_per_mol": 6.1}
{"isomer": "Cc1ncc([N+](=O)[O-])cn1", "relative_enthalpy_kcal_per_mol": 88.8}
{"isomer": "NC(=O)c1cnc(O)cn1", "relative_enthalpy_kcal_per_mol": 8.0}
{"isomer": "NC(=O)c1ncc(O)cn1", "relative_enthalpy_kcal_per_mol": 17.6}
{"isomer": "Nc1nccc(C(=O)O)n1", "relative_enthalpy_kcal_per_mol": 0.8}
{"isomer": "Cc1cnc([N+](=O)[O-])nc1", "relative_enthalpy_kcal_per_mol": 93.6}
{"isomer": "Nc1ncccc1[N+](=O)[O-]", "relative_enthalpy_kcal_per_mol": 78.1}
{"isomer": "Nc1cnc(C(=O)O)nc1", "relative_enthalpy_kcal_per_mol": 15.2}

**C10H9F3N4O2S (±0.9 kcal/mol)**

{"isomer": "CNc1c(C(=O)[C@H](N)O)nc2scnc2c1C(F)(F)F", "relative_enthalpy_kcal_per_mol": 0.0}
{"isomer": "O[C@H](Cc1ncc(/N=C/n2ccnc2)s1)OC(F)(F)F", "relative_enthalpy_kcal_per_mol": 2.8}
{"isomer": "NNc1nsc(OCc2ccc(OC(F)(F)F)cc2)n1", "relative_enthalpy_kcal_per_mol": 16.7}